**Calculated reaction thermochemistry (gas phase, 298.15 K, machine-learned potential, ±0.03 eV)**

reaction: type | ΔH (eV)
C=CCC(Cl)OOC(C)=O + Cl (hydrogen chloride) = C=CCCOOC(C)=O + ClCl (chlorine): reverse of the chlorination of a saturated carbon | 1.390
CC(=O)OOCCC(C)Br = C=CCCOOC(C)=O + Br (hydrogen bromide): reverse of the addition of hydrogen bromide to the C=C bond | 0.877
CC(=O)OOCCC(C)Cl = C=CCCOOC(C)=O + Cl (hydrogen chloride): reverse of the addition of hydrogen chloride to the C=C bond | 0.790
CC(=O)OOCCCCO = C=CCCOOC(C)=O + O (water): reverse of the addition of water to the C=C bond | 0.473
CC(=O)OOCCC(Br)CBr = C=CCCOOC(C)=O + BrBr (bromine): reverse of the addition of bromine to the C=C bond | 1.337
CC(=O)OOCCCCBr = C=CCCOOC(C)=O + Br (hydrogen bromide): reverse of the addition of hydrogen bromide to the C=C bond | 0.817
C=CCCOOC(=O)CCl + Cl (hydrogen chloride) = C=CCCOOC(C)=O + ClCl (chlorine): reverse of the chlorination of a saturated carbon | 0.950
CC(=O)OOCCCCCl = C=CCCOOC(C)=O + Cl (hydrogen chloride): reverse of the addition of hydrogen chloride to the C=C bond | 0.668